## Vibrations of N#C[C@](O)(CC(=O)O)C1CCC1, C8H11NO3, computed (gas phase, harmonic)

Vibrational wavenumbers, cm⁻¹: 42, 67, 82, 106, 129, 175, 177, 244, 298, 342, 353, 431, 447, 536, 568, 590, 617, 622, 674, 708, 774, 788, 832, 900, 916, 937, 941, 974, 1004, 1056, 1068, 1142, 1151, 1186, 1191, 1215, 1251, 1262, 1266, 1268, 1288, 1294, 1311, 1379, 1420, 1439, 1458, 1485, 1492, 1520, 1800, 2281, 3059, 3062, 3068, 3075, 3075, 3120, 3124, 3134, 3146, 3719, 3761
Zero-point energy: 489.5 kJ/mol
Entropy at 298.15 K (vibrations below 60 cm^-1 counted as 60): 451.4 J/(mol K)
Rotational constants (GHz): 1.774, 0.577, 0.556